Calculated reaction thermochemistry (gas phase, 298.15 K, from a machine-learned potential, ±2 kJ/mol)

reaction	type	heat of reaction (kJ/mol)	Gibbs energy of reaction (kJ/mol)
C1Nc2nn[nH]c21 + ClCl (chlorine) -> ClC1Nc2nn[nH]c21 + Cl (hydrogen chloride)	chlorination of a saturated carbon	-122	-120
CCC1CC(CO)CO1 + ClCl (chlorine) -> OCC1COC(CCCl)C1 + Cl (hydrogen chloride)	chlorination of a saturated carbon	-117	-117
CCC1CC(CO)CO1 + C (methane) -> CCC1CC(C)CO1 + CO (methanol)	exchange of groups with methane	29	16
CCC1CC(CO)CO1 -> C=C1COC(CC)C1 + O (water)	loss of water	36	-14
CCC1CC(CO)CO1 -> CCC1CC(C=O)CO1 + [H][H] (hydrogen)	loss of hydrogen from the alcohol	76	36
CCC1CC(CO)CO1 + ClCl (chlorine) -> CCC1CC(CO)C(Cl)O1 + Cl (hydrogen chloride)	chlorination of a saturated carbon	-144	-144
CC(=O)C(=O)CO + C#N (hydrogen cyanide) -> CC(O)(C#N)C(=O)CO	addition of hydrogen cyanide to the carbonyl group	-48	0
CC(=O)C(=O)CO + [H][H] (hydrogen) -> CC(=O)C(O)CO	hydrogenation of the C=O bond	-88	-48
CC(=O)C(=O)CO + CO (methanol) -> COC(O)(CO)C(C)=O	addition of methanol to the carbonyl group	-55	2
CC(=O)C(=O)CO -> CC(=O)C(=O)C=O + [H][H] (hydrogen)	loss of hydrogen from the alcohol	117	79
CC(=O)C(=O)CO + NO (hydroxylamine) -> CC(=NO)C(=O)CO + O (water)	oxime formation	-66	-59
CC(=O)C(=O)CO + O (water) -> CC(O)(O)C(=O)CO	hydration of the carbonyl group	-32	18
CC(=O)C(=O)CO + C#N (hydrogen cyanide) -> CC(=O)C(O)(C#N)CO	addition of hydrogen cyanide to the carbonyl group	-57	-8
CC(=O)C(=O)CO + O (water) -> CC(=O)C(O)(O)CO	hydration of the carbonyl group	-41	10
CN(CC(F)(F)F)N=O + ClCl (chlorine) -> CN(N=O)C(Cl)C(F)(F)F + Cl (hydrogen chloride)	chlorination of a saturated carbon	-105	-102
CN(CC(F)(F)F)N=O + C (methane) -> CC(F)(F)F + CN(C)N=O	exchange of groups with methane	-5	-13
CN(CC(F)(F)F)N=O + ClCl (chlorine) -> O=NN(CCl)CC(F)(F)F + Cl (hydrogen chloride)	chlorination of a saturated carbon	-117	-113
CN(CC(F)(F)F)N=O + C (methane) -> CCN(C)N=O + FC(F)F (fluoroform)	exchange of groups with methane	22	14
O=C1OCCC1Br -> O=C1C=CCO1 + Br (hydrogen bromide)	loss of hydrogen bromide	43	-2
O=C1OCCC1Br + Cl (hydrogen chloride) -> O=C1OCCC1Cl + Br (hydrogen bromide)	exchange of bromine for chlorine	11	10
O=C1OCCC1Br + ClCl (chlorine) -> O=C1OCCC1(Cl)Br + Cl (hydrogen chloride)	chlorination of a saturated carbon	-102	-99
O=C1OCCC1Br + N (ammonia) -> NC1CCOC1=O + Br (hydrogen bromide)	exchange of bromine for amino	4	6
O=C1OCCC1Br + ClCl (chlorine) -> O=C1OC(Cl)CC1Br + Cl (hydrogen chloride)	chlorination of a saturated carbon	-123	-122
CC(=O)NCOCCF + C (methane) -> CCF + COCNC(C)=O	exchange of groups with methane	16	7
CC(=O)NCOCCF + C (methane) -> CCOCNC(C)=O + CF (fluoromethane)	exchange of groups with methane	19	13
CC(=O)NCOCCF + O (water) -> CC(=O)O (acetic acid) + NCOCCF	hydrolysis of the C(=O)-N bond	17	12
CC(=O)NCOCCF + ClCl (chlorine) -> CC(=O)NC(Cl)OCCF + Cl (hydrogen chloride)	chlorination of a saturated carbon	-127	-125
CC(=O)NCOCCF + ClCl (chlorine) -> O=C(CCl)NCOCCF + Cl (hydrogen chloride)	chlorination of a saturated carbon	-111	-106
COC(C)OC(C)=O + ClCl (chlorine) -> CC(=O)OC(C)OCCl + Cl (hydrogen chloride)	chlorination of a saturated carbon	-130	-127
COC(C)OC(C)=O + ClCl (chlorine) -> COC(C)OC(=O)CCl + Cl (hydrogen chloride)	chlorination of a saturated carbon	-97	-93
COC(C)OC(C)=O + O (water) -> CC(=O)O (acetic acid) + COC(C)O	hydrolysis of the C(=O)-O bond	5	-1
COC(C)OC(C)=O + C (methane) -> CC (ethane) + COCOC(C)=O	exchange of groups with methane	38	33
C=CC(S)OC(C)=O + BrBr (bromine) -> CC(=O)OC(S)C(Br)CBr	addition of bromine to the C=C bond	-118	-70
C=CC(S)OC(C)=O + Cl (hydrogen chloride) -> CC(=O)OC(S)CCCl	addition of hydrogen chloride to the C=C bond	-69	-23
C=CC(S)OC(C)=O + C=CC=C (1,3-butadiene) -> CC(=O)OC(S)C1CC=CCC1	Diels-Alder reaction with 1,3-butadiene	-172	-110
C=CC(S)OC(C)=O + ClCl (chlorine) -> C=CC(S)(Cl)OC(C)=O + Cl (hydrogen chloride)	chlorination of a saturated carbon	-102	-98
C=CC(S)OC(C)=O + C (methane) -> C=CC(S)OC=O + CC (ethane)	exchange of groups with methane	46	44
C=CC(S)OC(C)=O + Br (hydrogen bromide) -> CC(=O)OC(S)C(C)Br	addition of hydrogen bromide to the C=C bond	-80	-34
C=CC(S)OC(C)=O + O (water) -> CC(=O)OC(S)C(C)O	addition of water to the C=C bond	-57	-9
C=CC(S)OC(C)=O + Cl (hydrogen chloride) -> CC(=O)OC(S)C(C)Cl	addition of hydrogen chloride to the C=C bond	-69	-24
C[Si](C)(C)CN=C=O + ClCl (chlorine) -> C[Si](C)(C)C(Cl)N=C=O + Cl (hydrogen chloride)	chlorination of a saturated carbon	-123	-119
C[Si](C)(C)CN=C=O + ClCl (chlorine) -> C[Si](C)(CCl)CN=C=O + Cl (hydrogen chloride)	chlorination of a saturated carbon	-104	-102
NC(=O)c1ccncn1 + ClCl (chlorine) -> NC(=O)c1ccnc(Cl)n1 + Cl (hydrogen chloride)	chlorination of the aromatic ring	-123	-121
NC(=O)c1ccncn1 + O[N+](=O)[O-] (nitric acid) -> NC(=O)c1cc([N+](=O)[O-])ncn1 + O (water)	nitration of the aromatic ring with nitric acid	-105	-100
NC(=O)c1ccncn1 + O (water) -> N (ammonia) + O=C(O)c1ccncn1	hydrolysis of the C(=O)-N bond	19	21
NC(=O)c1ccncn1 + ClCl (chlorine) -> NC(=O)c1cc(Cl)ncn1 + Cl (hydrogen chloride)	chlorination of the aromatic ring	-126	-124
NC(=O)c1ccncn1 + O[N+](=O)[O-] (nitric acid) -> NC(=O)c1ncncc1[N+](=O)[O-] + O (water)	nitration of the aromatic ring with nitric acid	-76	-70
CCCC(C)OC + ClCl (chlorine) -> CCCC(CCl)OC + Cl (hydrogen chloride)	chlorination of a saturated carbon	-115	-112
CCCC(C)OC + C (methane) -> CCC (propane) + COC(C)C	exchange of groups with methane	11	5
CCCC(C)OC + C (methane) -> CC (ethane) + CCCCOC	exchange of groups with methane	24	20
CCCC(C)OC + ClCl (chlorine) -> COC(C)CC(C)Cl + Cl (hydrogen chloride)	chlorination of a saturated carbon	-138	-134